## Calculated geometry and vibrations (isolated molecules, Å, at the energy minimum)

### CN(C)[C@H](N)CCF, C5H13FN2

21
CN(C)[C@H](N)CCF C5H13FN2
H 1.192 1.133 -0.482
H 0.292 2.068 1.739
H -1.258 -1.276 0.806
N -0.627 0.209 -0.537
H -1.872 0.743 -2.119
C -0.812 0.582 -1.926
H -0.282 1.511 -2.132
H -0.459 -0.185 -2.632
H 1.337 -1.780 -0.524
C 0.791 0.167 -0.167
H 1.591 -0.793 -1.802
C -1.349 -1.016 -0.247
C 0.105 1.052 2.088
H 2.002 0.223 1.582
F 0.430 1.006 3.441
H 0.713 -0.958 1.677
C 0.954 0.053 1.342
N 1.625 -0.849 -0.794
H -1.008 -1.871 -0.848
H -2.406 -0.861 -0.462
H -0.958 0.842 1.997

Harmonic vibrations (cm^-1): 73, 116, 119, 170, 242, 258, 275, 301, 321, 355, 402, 451, 562, 588, 757, 806, 852, 975, 1028, 1035, 1072, 1086, 1104, 1119, 1133, 1189, 1204, 1219, 1281, 1300, 1318, 1333, 1410, 1417, 1438, 1442, 1471, 1489, 1501, 1510, 1515, 1525, 1530, 1658, 2946, 2956, 3042, 3053, 3067, 3072, 3082, 3109, 3120, 3128, 3136, 3510, 3602
Zero-point energy: 495 kJ/mol
Entropy at 298.15 K (vibrations below 60 cm^-1 counted as 60): 398.2 J/(mol K)
Rotational constants (GHz): 3.137, 1.130, 0.999

### N#Cc1cccc(NCS)c1, C8H8N2S

19
N#Cc1cccc(NCS)c1 C8H8N2S
C 1.793 -0.628 1.494
H 1.330 0.339 -2.238
N -2.675 0.020 3.186
C -1.712 -0.031 2.543
S -1.432 -0.838 -2.879
C 0.555 0.264 -0.389
C 1.744 -0.220 0.173
H 2.723 -0.998 1.902
H -1.726 -1.193 -1.623
C 0.660 -0.572 2.298
H -1.387 1.392 -1.944
H 2.635 -0.268 -0.441
C -0.661 0.770 -2.459
C -0.587 0.319 0.409
H 0.686 -0.890 3.329
H -0.456 1.233 -3.420
N 0.559 0.711 -1.707
C -0.523 -0.095 1.742
H -1.527 0.685 0.024

Harmonic vibrations (cm^-1): 47, 64, 132, 147, 201, 224, 285, 348, 388, 451, 462, 487, 527, 570, 618, 631, 679, 697, 721, 795, 801, 878, 904, 942, 991, 1011, 1053, 1099, 1125, 1186, 1195, 1252, 1298, 1314, 1338, 1362, 1466, 1492, 1512, 1553, 1636, 1655, 2281, 2703, 3096, 3152, 3177, 3203, 3210, 3222, 3590
Zero-point energy: 378 kJ/mol
Entropy at 298.15 K (vibrations below 60 cm^-1 counted as 60): 422.5 J/(mol K)
Rotational constants (GHz): 1.408, 0.616, 0.471

### C=C(C)CC(=S)OCCF, C7H11FOS

21
C=C(C)CC(=S)OCCF C7H11FOS
H -2.493 -1.017 1.513
H -0.800 1.156 -2.237
H 1.083 -1.241 -1.970
S -2.018 -1.196 -1.301
H 1.620 2.321 0.058
C -0.938 -0.798 2.984
C -1.407 -1.059 1.585
H 3.029 1.359 -0.661
H 2.629 -0.411 -2.213
O -0.835 -0.049 0.753
H 0.143 -0.673 3.016
H -1.235 -1.623 3.631
C 1.963 1.535 -0.601
H -1.076 -2.042 1.246
H 1.244 -0.073 -3.264
C 1.107 0.805 -1.316
C 1.548 -0.291 -2.238
H -0.571 1.965 -0.670
C -0.381 1.055 -1.238
F -1.517 0.359 3.474
C -1.095 -0.081 -0.551

Harmonic vibrations (cm^-1): 10, 42, 63, 81, 113, 185, 200, 211, 275, 332, 391, 428, 457, 488, 556, 655, 710, 796, 842, 896, 903, 921, 968, 994, 1041, 1071, 1092, 1116, 1138, 1177, 1240, 1266, 1302, 1307, 1311, 1358, 1405, 1419, 1444, 1452, 1474, 1488, 1491, 1501, 1508, 1706, 3032, 3056, 3063, 3068, 3092, 3113, 3127, 3128, 3130, 3144, 3234
Zero-point energy: 449 kJ/mol
Entropy at 298.15 K (vibrations below 60 cm^-1 counted as 60): 451.1 J/(mol K)
Rotational constants (GHz): 1.391, 0.697, 0.521

### FC(F)(F)CNc1ccccn1, C7H7F3N2

19
FC(F)(F)CNc1ccccn1 C7H7F3N2
C -0.858 2.212 -1.765
F -0.757 -2.506 0.015
C -0.104 -2.563 1.174
C 0.503 1.938 -1.907
C -1.536 1.585 -0.737
H -0.812 -0.722 1.951
H 2.164 0.833 -1.108
H 1.843 -0.686 0.666
C 0.329 0.485 -0.018
F -0.817 -3.320 2.013
H 0.661 -1.351 2.717
N -0.968 0.734 0.127
F 1.054 -3.206 0.941
H 1.078 2.400 -2.697
C 0.148 -1.195 1.769
H -1.372 2.886 -2.433
C 1.111 1.067 -1.029
H -2.593 1.762 -0.587
N 0.927 -0.352 0.909

Harmonic vibrations (cm^-1): 41, 49, 58, 170, 213, 254, 330, 370, 412, 448, 496, 529, 533, 569, 628, 633, 675, 747, 787, 838, 846, 866, 977, 981, 1001, 1006, 1065, 1121, 1149, 1167, 1183, 1205, 1269, 1301, 1316, 1334, 1366, 1422, 1456, 1471, 1524, 1553, 1630, 1655, 3085, 3162, 3178, 3184, 3201, 3221, 3638
Zero-point energy: 367 kJ/mol
Entropy at 298.15 K (vibrations below 60 cm^-1 counted as 60): 423.1 J/(mol K)
Rotational constants (GHz): 2.325, 0.506, 0.473

### O[C@H](c1cnc(OC(F)(F)F)nn1)c1nnno1, C6H3F3N6O3

21
O[C@H](c1cnc(OC(F)(F)F)nn1)c1nnno1 C6H3F3N6O3
H 1.446 0.766 1.668
N 0.419 4.152 -1.272
N -0.066 -0.811 -0.869
O 0.468 2.804 -1.756
F -3.365 -3.431 2.357
C 1.712 0.780 -1.144
C -0.890 -1.385 1.151
C 0.766 0.103 1.149
N -0.078 -0.603 1.869
F -2.106 -3.912 0.689
C 1.390 2.243 -1.001
N 1.908 3.045 -0.125
N 1.248 4.238 -0.347
H 2.731 0.660 -0.771
O 1.646 0.367 -2.469
N -0.934 -1.532 -0.157
F -3.501 -2.279 0.553
C 0.771 -0.007 -0.251
H 0.858 -0.188 -2.557
O -1.749 -2.086 1.928
C -2.675 -2.924 1.355

Harmonic vibrations (cm^-1): 20, 30, 39, 55, 79, 108, 137, 193, 220, 270, 306, 348, 376, 400, 410, 428, 448, 514, 549, 569, 631, 651, 653, 680, 694, 726, 760, 792, 834, 856, 875, 968, 972, 986, 1037, 1072, 1080, 1114, 1155, 1224, 1258, 1268, 1271, 1302, 1332, 1364, 1379, 1400, 1440, 1444, 1467, 1578, 1584, 1617, 3062, 3182, 3704
Zero-point energy: 316 kJ/mol
Entropy at 298.15 K (vibrations below 60 cm^-1 counted as 60): 512.6 J/(mol K)
Rotational constants (GHz): 1.114, 0.185, 0.179

### NC(=O)/N=C/C=C/Oc1ccccc1, C10H10N2O2

24
NC(=O)/N=C/C=C/Oc1ccccc1 C10H10N2O2
H -2.393 4.479 2.106
C -0.347 3.949 2.491
N 0.357 -3.284 -1.875
H 1.969 -5.403 -3.682
H 1.327 -1.474 -1.740
H 1.089 1.002 1.607
O 2.426 -3.025 -2.981
C -0.938 1.579 1.184
H 0.453 -5.468 -2.820
C 1.458 -3.700 -2.692
C 0.629 2.972 2.342
C -0.538 -1.482 -0.607
N 1.275 -4.972 -3.105
C -0.379 -0.214 -0.204
C 0.339 1.775 1.693
C -1.928 2.541 1.333
H 1.621 3.131 2.739
H -0.115 4.874 2.997
H -1.396 -2.066 -0.306
C -1.627 3.726 1.990
H -2.912 2.349 0.931
H 0.478 0.381 -0.496
C 0.460 -2.076 -1.457
O -1.308 0.409 0.551

Harmonic vibrations (cm^-1): 27, 35, 47, 79, 116, 157, 184, 234, 239, 255, 334, 371, 420, 452, 472, 509, 571, 614, 620, 623, 687, 704, 771, 781, 839, 842, 873, 916, 929, 967, 983, 1003, 1019, 1044, 1046, 1099, 1106, 1170, 1178, 1191, 1193, 1258, 1287, 1325, 1345, 1353, 1358, 1400, 1492, 1529, 1606, 1642, 1645, 1662, 1699, 1775, 3069, 3167, 3189, 3196, 3204, 3211, 3212, 3217, 3627, 3773
Zero-point energy: 490 kJ/mol
Entropy at 298.15 K (vibrations below 60 cm^-1 counted as 60): 480.1 J/(mol K)
Rotational constants (GHz): 2.783, 0.202, 0.192